Electron affinities of radicals, computed (isolated molecules, 298.15 K, ±2 kJ/mol):

| radical | anion | electron affinity (kJ/mol) |
| --- | --- | --- |
| [CH2]C(=O)CC=CCS(C)(=O)=O | [CH2-]C(=O)CC=CCS(C)(=O)=O | 249.4 |
| CC(=O)[CH]C=CCS(C)(=O)=O | CC(=O)[CH-]C=CCS(C)(=O)=O | 228.0 |
| CC(=O)CC=C[CH]S(C)(=O)=O | CC(=O)CC=C[CH-]S(C)(=O)=O | 228.9 |
| [CH2]S(=O)(=O)CC=CCC(C)=O | [CH2-]S(=O)(=O)CC=CCC(C)=O | 238.7 |
| [CH2]C(=O)CC=CCl | [CH2-]C(=O)CC=CCl | 203.1 |
| CC(=O)[CH]C=CCl | CC(=O)[CH-]C=CCl | 200.0 |
| [CH2]C(=O)CC=CNC(C)=O | [CH2-]C(=O)CC=CNC(C)=O | 252.4 |
| CC(=O)[CH]C=CNC(C)=O | CC(=O)[CH-]C=CNC(C)=O | 223.0 |
| CC(=O)CC=C[N]C(C)=O | CC(=O)CC=C[N-]C(C)=O | 257.5 |
| [CH2]C(=O)NC=CCC(C)=O | [CH2-]C(=O)NC=CCC(C)=O | 186.7 |